**Bond lengths and angles, calculated (gas phase, atoms numbered as in the SMILES, hydrogens last)**

O=C(/C=C\[C@@H](O)S)c1ccncc1:

bond     length (Å)
O1=C2    1.226
C2-C3    1.471
C3=C4    1.345
C4-C5    1.500
C5-O6    1.383
C5-S7    1.840
C2-C8    1.495
C8:C9    1.392
C9:C10   1.391
C10:N11  1.333
N11:C12  1.337
C12:C13  1.387
C13:C8   1.392
C3-H14   1.081
C4-H15   1.084
C5-H16   1.089
O6-H17   0.969
S7-H18   1.339
C9-H19   1.080
C10-H20  1.082
C12-H21  1.082
C13-H22  1.080

angle        value (degrees)
O1-C2-C3     123.0
O1-C2-C8     119.0
C3-C2-C8     117.9
C2-C3-C4     126.9
C3-C4-C5     130.5
C4-C5-O6     117.2
C4-C5-S7     106.5
O6-C5-S7     115.1
C2-C8-C9     123.0
C2-C8-C13    118.9
C9-C8-C13    118.1
C8-C9-C10    118.6
C9-C10-N11   123.7
C10-N11-C12  117.1

CCN(c1nnsc1N)[C@@H]1OC[C@@H]2C[C@@H](N(C)C)[C@H](B(O)O)[C@@H]2O1:

bond     length (Å)
C1-C2    1.518
C2-N3    1.470
N3-C4    1.413
C4:N5    1.360
N5:N6    1.282
N6:S7    1.708
S7:C8    1.700
C8-N9    1.374
N3-C10   1.426
C10-O11  1.400
O11-C12  1.420
C12-C13  1.516
C13-C14  1.534
C14-C15  1.550
C15-N16  1.465
N16-C17  1.456
N16-C18  1.455
C15-C19  1.543
C19-B20  1.576
B20-O21  1.368
B20-O22  1.366
C19-C23  1.522
C23-O24  1.435
C8:C4    1.383
O24-C10  1.409
C23-C13  1.521
C1-H25   1.090
C1-H26   1.090
C1-H27   1.088
C2-H28   1.094
C2-H29   1.087
N9-H30   1.006
N9-H31   1.010
C10-H32  1.098
C12-H33  1.097
C12-H34  1.088
C13-H35  1.093
C14-H36  1.088
C14-H37  1.090
C15-H38  1.102
C17-H39  1.089
C17-H40  1.102
C17-H41  1.087
C18-H42  1.089
C18-H43  1.101
C18-H44  1.088
C19-H45  1.095
O21-H46  0.959
O22-H47  0.958
C23-H48  1.095

angle       value (degrees)
C1-C2-N3    111.7
C2-N3-C4    114.4
C2-N3-C10   113.5
C4-N3-C10   114.4
N3-C4-N5    121.4
N3-C4-C8    124.5
N5-C4-C8    114.0
C4-N5-N6    115.3
N5-N6-S7    110.4
N6-S7-C8    93.1
S7-C8-N9    125.6
S7-C8-C4    107.1
N9-C8-C4    127.2
N3-C10-O11  110.2

OB(O)[SiH2]CCF:

bond     length (Å)
O1-B2    1.359
B2-O3    1.361
B2-Si4   2.030
Si4-C5   1.894
C5-C6    1.508
C6-F7    1.409
O1-H8    0.962
O3-H9    0.962
Si4-H10  1.478
Si4-H11  1.484
C5-H12   1.094
C5-H13   1.092
C6-H14   1.089
C6-H15   1.088

angle      value (degrees)
O1-B2-O3   118.3
O1-B2-Si4  124.2
O3-B2-Si4  117.5
B2-Si4-C5  113.6
Si4-C5-C6  114.9
C5-C6-F7   110.2